**Calculated conformers of CCO[C@@H]1C[C@H]1C(=O)Nc1cnc(N)nc1CSC (gas phase, atoms numbered as in the SMILES, hydrogens last, ±0.4 kJ/mol)**

| conformer | shape | energy above the lowest (kJ/mol) |
| --- | --- | --- |
| 1 | C1-C2-O3-C4 178°; C2-O3-C4-C5 153°; C5-C6-C7-O8 29°; C6-C7-N9-C10 -178°; C7-N9-C10-C11 36° | 0.0 |
| 2 | C1-C2-O3-C4 179°; C2-O3-C4-C5 153°; C5-C6-C7-O8 28°; C6-C7-N9-C10 -179°; C7-N9-C10-C11 -36° | 0.9 |
| 3 | C1-C2-O3-C4 -72°; C2-O3-C4-C5 -79°; C5-C6-C7-O8 28°; C6-C7-N9-C10 -179°; C7-N9-C10-C11 -39° | 6.9 |
| 4 | C1-C2-O3-C4 -180°; C2-O3-C4-C5 155°; C5-C6-C7-O8 29°; C6-C7-N9-C10 -179°; C7-N9-C10-C11 33° | 7.8 |
| 5 | C1-C2-O3-C4 69°; C2-O3-C4-C5 148°; C5-C6-C7-O8 28°; C6-C7-N9-C10 -179°; C7-N9-C10-C11 -36° | 12.0 |